**Bond strengths (computed, gas phase, 298.15 K, some bonds left out, ±2 kJ/mol)**

**O=[N+]([O-])C1CC1Cc1ccccc1**

bond	radicals formed	bond dissociation enthalpy (kJ/mol)
C-C	O=[N+]([O-])C1[CH]C1 + [CH2]c1ccccc1 (benzyl radical)	368.1
C-C	[CH2]C1CC1[N+](=O)[O-] + [c]1ccccc1 (phenyl radical)	421.1
C-H	O=[N+]([O-])[C]1CC1Cc1ccccc1 + [H] (hydrogen atom)	467.2
C-H	O=[N+]([O-])C1[CH]C1Cc1ccccc1 + [H] (hydrogen atom)	460.9
C-H	O=[N+]([O-])C1C[C]1Cc1ccccc1 + [H] (hydrogen atom)	445.2
C-H	O=[N+]([O-])C1CC1[CH]c1ccccc1 + [H] (hydrogen atom)	364.3
C-H	O=[N+]([O-])C1CC1Cc1[c]cccc1 + [H] (hydrogen atom)	471.5
C-H	O=[N+]([O-])C1CC1Cc1c[c]ccc1 + [H] (hydrogen atom)	472.1
C-H	O=[N+]([O-])C1CC1Cc1cc[c]cc1 + [H] (hydrogen atom)	473.2
C-N	O=[N+][O-] + [CH]1CC1Cc1ccccc1	302.0

**CC(=O)NCC(=N)OCS(C)(=O)=O**

bond	radicals formed	bond dissociation enthalpy (kJ/mol)
C-C	[CH3] (methyl radical) + CS(=O)(=O)COC(=N)CN[C]=O	379.8
C-N	C[C]=O (acetyl radical) + CS(=O)(=O)COC(=N)C[NH]	403.0
C-N	CC([NH])=O + [CH2]C(=N)OCS(C)(=O)=O	381.9
C-C	[CH2]NC(C)=O + CS(=O)(=O)CO[C]=N	382.3
C-O	CC(=O)NC[C]=N + CS(=O)(=O)C[O]	418.5
C-O	CC(=O)NCC(=N)[O] + [CH2]S(C)(=O)=O	337.6
C-S	[CH2]OC(=N)CNC(C)=O + C[S](=O)=O	289.6
C-H	[CH2]C(=O)NCC(=N)OCS(C)(=O)=O + [H] (hydrogen atom)	411.9
N-H	CC(=O)[N]CC(=N)OCS(C)(=O)=O + [H] (hydrogen atom)	459.5
C-H	CC(=O)N[CH]C(=N)OCS(C)(=O)=O + [H] (hydrogen atom)	369.1
N-H	CC(=O)NCC(=[N])OCS(C)(=O)=O + [H] (hydrogen atom)	416.1
C-H	CC(=O)NCC(=N)O[CH]S(C)(=O)=O + [H] (hydrogen atom)	425.1
C-H	[CH2]S(=O)(=O)COC(=N)CNC(C)=O + [H] (hydrogen atom)	434.3

**BCc1ccc(Cl)cc1**

bond	radicals formed	bond dissociation enthalpy (kJ/mol)
C-B	[BH2] + [CH2]c1ccc(Cl)cc1	382.8
C-C	B[CH2] + Clc1cc[c]cc1	398.8
C-Cl	BCc1cc[c]cc1 + [Cl] (chlorine atom)	406.2
B-H	[BH]Cc1ccc(Cl)cc1 + [H] (hydrogen atom)	438.8
C-H	B[CH]c1ccc(Cl)cc1 + [H] (hydrogen atom)	336.0
C-H	BCc1[c]cc(Cl)cc1 + [H] (hydrogen atom)	473.4
C-H	BCc1c[c]c(Cl)cc1 + [H] (hydrogen atom)	478.8

**COC(=O)C=CCCO**

bond	radicals formed	bond dissociation enthalpy (kJ/mol)
C-O	[CH3] (methyl radical) + [O]C(=O)C=CCCO	368.7
C-O	C[O] (methoxy radical) + O=[C]C=CCCO	418.4
C-C	CO[C]=O + [CH]=CCCO	444.6
C-C	[CH]=CC(=O)OC + [CH2]CO	434.8
C-C	[CH2]C=CC(=O)OC + [CH2]O	296.6
C-O	[CH2]CC=CC(=O)OC + [OH] (hydroxyl radical)	398.2
C-H	[CH2]OC(=O)C=CCCO + [H] (hydrogen atom)	414.4
C-H	COC(=O)[C]=CCCO + [H] (hydrogen atom)	466.1
C-H	COC(=O)C=[C]CCO + [H] (hydrogen atom)	449.5
C-H	COC(=O)C=C[CH]CO + [H] (hydrogen atom)	360.8
C-H	COC(=O)C=CC[CH]O + [H] (hydrogen atom)	387.9
O-H	COC(=O)C=CCC[O] + [H] (hydrogen atom)	443.9

**C=CCOC(=N)CC(F)(F)F**

bond	radicals formed	bond dissociation enthalpy (kJ/mol)
C-C	[CH]=C (vinyl radical) + [CH2]OC(=N)CC(F)(F)F	417.3
C-O	[CH2]C=C (allyl radical) + N=C([O])CC(F)(F)F	276.3
C-O	C=CC[O] + N=[C]CC(F)(F)F	409.8
C-C	C=CCO[C]=N + [CH2]C(F)(F)F	394.0
C-C	[CH2]C(=N)OCC=C + F[C](F)F	385.5
C-F	C=CCOC(=N)C[C](F)F + [F] (fluorine atom)	531.6
C-H	[CH]=CCOC(=N)CC(F)(F)F + [H] (hydrogen atom)	466.9
C-H	C=[C]COC(=N)CC(F)(F)F + [H] (hydrogen atom)	459.0
C-H	C=C[CH]OC(=N)CC(F)(F)F + [H] (hydrogen atom)	350.4
N-H	C=CCOC(=[N])CC(F)(F)F + [H] (hydrogen atom)	415.0
C-H	C=CCOC(=N)[CH]C(F)(F)F + [H] (hydrogen atom)	407.7

**C#CCC(=O)C=CCC(=O)OC**

bond	radicals formed	bond dissociation enthalpy (kJ/mol)
C-C	[C]#C + [CH2]C(=O)C=CCC(=O)OC	493.4
C-C	C#C[CH2] + COC(=O)CC=C[C]=O	298.2
C-C	C#CC[C]=O + [CH]=CCC(=O)OC	408.8
C-C	[CH]=CC(=O)CC#C + [CH2]C(=O)OC	408.3
C-C	C#CCC(=O)C=C[CH2] + CO[C]=O	314.6
C-O	C#CCC(=O)C=CC[C]=O + C[O] (methoxy radical)	421.3
C-O	C#CCC(=O)C=CCC([O])=O + [CH3] (methyl radical)	371.9
C-H	[C]#CCC(=O)C=CCC(=O)OC + [H] (hydrogen atom)	559.2
C-H	C#C[CH]C(=O)C=CCC(=O)OC + [H] (hydrogen atom)	352.2
C-H	C#CCC(=O)[C]=CCC(=O)OC + [H] (hydrogen atom)	467.9
C-H	C#CCC(=O)C=[C]CC(=O)OC + [H] (hydrogen atom)	456.5
C-H	C#CCC(=O)C=C[CH]C(=O)OC + [H] (hydrogen atom)	338.7
C-H	C#CCC(=O)C=CCC(=O)O[CH2] + [H] (hydrogen atom)	417.3

**O=C1OCC1C(F)F**

bond	radicals formed	bond dissociation enthalpy (kJ/mol)
C-C	O=C1[CH]CO1 + F[CH]F	387.8
C-F	O=C1OCC1[CH]F + [F] (fluorine atom)	497.9
C-H	O=C1O[CH]C1C(F)F + [H] (hydrogen atom)	430.4
C-H	O=C1OC[C]1C(F)F + [H] (hydrogen atom)	424.3
C-H	O=C1OCC1[C](F)F + [H] (hydrogen atom)	426.4

**NCc1nc([N+](=O)[O-])c[nH]1**

bond	radicals formed	bond dissociation enthalpy (kJ/mol)
C-N	[NH2] (amino radical) + [CH2]c1nc([N+](=O)[O-])c[nH]1	321.3
C-C	[CH2]N + O=[N+]([O-])c1c[nH][c]n1	443.9
N-H	[NH]Cc1nc([N+](=O)[O-])c[nH]1 + [H] (hydrogen atom)	419.0
C-H	N[CH]c1nc([N+](=O)[O-])c[nH]1 + [H] (hydrogen atom)	341.5
C-H	NCc1nc([N+](=O)[O-])[c][nH]1 + [H] (hydrogen atom)	513.1
N-H	NCC1=NC([N+](=O)[O-])=C[N]1 + [H] (hydrogen atom)	419.1
C-N	NCc1n[c]c[nH]1 + O=[N+][O-]	322.2